# Geometry and vibrations (computed, isolated molecules, Å, at the energy minimum)

## CCCN(C)[C@]1(S)C[C@](OCO)(C(F)(F)F)[C@@H](CO)CO1, C12H22F3NO4S

Frequencies (harmonic, cm-1): 35, 43, 65, 80, 87, 98, 105, 111, 129, 143, 163, 178, 194, 198, 208, 224, 236, 254, 263, 276, 284, 291, 304, 315, 318, 354, 368, 404, 408, 411, 422, 467, 475, 488, 530, 553, 577, 580, 607, 636, 682, 709, 758, 781, 836, 864, 873, 890, 899, 914, 949, 992, 1015, 1037, 1058, 1059, 1076, 1079, 1092, 1104, 1107, 1122, 1129, 1145, 1152, 1156, 1172, 1184, 1202, 1220, 1228, 1237, 1271, 1292, 1300, 1305, 1320, 1330, 1347, 1354, 1365, 1379, 1383, 1400, 1404, 1408, 1414, 1417, 1430, 1453, 1455, 1475, 1490, 1502, 1503, 1512, 1514, 1519, 1522, 1523, 1537, 2722, 2981, 3024, 3029, 3034, 3045, 3056, 3064, 3068, 3074, 3076, 3077, 3106, 3108, 3122, 3134, 3152, 3153, 3165, 3166, 3842, 3846
Zero-point energy: 221.3 kcal/mol
Entropy at 298.15 K (vibrations below 60 cm^-1 counted as 60): 653.1 J/(mol K)
Rotational constants (GHz): 0.370, 0.218, 0.200

43
CCCN(C)[C@]1(S)C[C@](OCO)(C(F)(F)F)[C@@H](CO)CO1 C12H22F3NO4S
C 2.9315 2.4665 -2.3071
C 2.9980 1.2594 -1.3837
C 2.3967 1.5366 -0.0117
N 0.9783 1.9086 -0.0824
C 0.7562 3.2877 0.3380
C 0.0840 0.9720 0.5481
S 0.3762 0.8908 2.4127
C 0.2419 -0.3979 -0.1228
C -0.9169 -1.3891 0.0913
O -1.0082 -1.9179 1.4023
C -0.1462 -2.9369 1.8618
O 1.2025 -2.5670 1.9293
C -0.7259 -2.5202 -0.9397
F 0.5333 -3.0078 -0.9119
F -0.9402 -2.0952 -2.1849
F -1.5341 -3.5600 -0.7256
C -2.2447 -0.6505 -0.1490
C -3.4982 -1.4717 0.1502
O -4.6724 -0.7367 -0.1672
C -2.2499 0.6097 0.7032
O -1.2002 1.4861 0.3328
H 3.3554 2.2421 -3.2847
H 1.8981 2.7801 -2.4482
H 3.4870 3.3063 -1.8868
H 2.4769 0.4167 -1.8424
H 4.0375 0.9514 -1.2455
H 2.9469 2.3528 0.4641
H 2.5332 0.6763 0.6456
H 1.4105 3.9287 -0.2479
H 0.9844 3.4373 1.4013
H -0.2726 3.5733 0.1496
H 0.8244 -0.3669 2.4552
H 0.2855 -0.1780 -1.1914
H 1.1828 -0.8522 0.1666
H -0.4845 -3.1112 2.8778
H -0.2637 -3.8413 1.2662
H 1.6360 -2.8484 1.1211
H -2.2634 -0.3406 -1.1971
H -3.4893 -2.4230 -0.3793
H -3.5532 -1.6830 1.2152
H -4.7542 -0.6974 -1.1218
H -2.1698 0.3499 1.7615
H -3.1696 1.1607 0.5369

## Nc1ccc([C@H](C=O)CCO)cc1, C10H13NO2

Frequencies (harmonic, cm-1): 40, 44, 62, 86, 145, 179, 190, 218, 254, 279, 302, 333, 397, 407, 417, 491, 524, 550, 630, 648, 690, 720, 744, 833, 837, 844, 861, 903, 950, 956, 976, 1034, 1039, 1074, 1096, 1112, 1115, 1145, 1193, 1201, 1230, 1246, 1290, 1298, 1307, 1337, 1351, 1365, 1393, 1418, 1457, 1473, 1477, 1528, 1558, 1632, 1657, 1675, 1771, 2926, 3015, 3047, 3051, 3063, 3106, 3164, 3170, 3181, 3187, 3567, 3669, 3861
Zero-point energy: 135.8 kcal/mol
Entropy at 298.15 K (vibrations below 60 cm^-1 counted as 60): 475.2 J/(mol K)
Rotational constants (GHz): 1.202, 0.508, 0.408

26
Nc1ccc([C@H](C=O)CCO)cc1 C10H13NO2
N 2.7217 0.7924 -3.0046
C 1.9089 0.6684 -1.8758
C 0.7622 1.4512 -1.7348
C -0.0752 1.2825 -0.6401
C 0.1990 0.3304 0.3388
C -0.7269 0.1218 1.5159
C 0.0809 0.2467 2.7851
O 0.2232 -0.6327 3.6005
C -1.4875 -1.1996 1.4565
C -2.3389 -1.3122 0.2134
O -3.2552 -0.2202 0.2113
C 1.3476 -0.4487 0.1920
C 2.1916 -0.2866 -0.8970
H 2.6929 1.7009 -3.4362
H 3.6703 0.4867 -2.8651
H 0.5250 2.1916 -2.4880
H -0.9650 1.8921 -0.5500
H -1.4440 0.9475 1.5214
H 0.5783 1.2243 2.9210
H -2.1182 -1.2901 2.3412
H -0.7809 -2.0304 1.4825
H -2.8772 -2.2630 0.2212
H -1.7074 -1.2792 -0.6788
H -3.7916 -0.2780 -0.5801
H 1.5897 -1.1930 0.9411
H 3.0765 -0.9027 -0.9915

## CC(=O)Oc1c[nH]c2cc(C3CC3)ccc12, C13H13NO2

Frequencies (harmonic, cm-1): 32, 49, 58, 77, 98, 116, 186, 217, 224, 239, 298, 300, 369, 371, 424, 467, 487, 537, 577, 600, 609, 624, 647, 729, 767, 776, 797, 802, 812, 822, 828, 856, 900, 923, 929, 963, 969, 1029, 1050, 1058, 1070, 1074, 1106, 1109, 1132, 1170, 1180, 1206, 1231, 1253, 1276, 1283, 1328, 1352, 1374, 1409, 1415, 1452, 1475, 1482, 1488, 1497, 1512, 1555, 1593, 1627, 1679, 1806, 3067, 3142, 3144, 3148, 3165, 3174, 3177, 3184, 3201, 3230, 3244, 3319, 3698
Zero-point energy: 146.7 kcal/mol
Entropy at 298.15 K (vibrations below 60 cm^-1 counted as 60): 502.9 J/(mol K)
Rotational constants (GHz): 1.610, 0.242, 0.214

29
CC(=O)Oc1c[nH]c2cc(C3CC3)ccc12 C13H13NO2
C 4.3988 0.0406 3.0588
C 2.9437 0.3815 3.1734
O 2.3931 0.7925 4.1586
O 2.3239 0.1689 1.9911
C 0.9756 0.4192 1.8555
C 0.0483 0.9113 2.7331
N -1.1662 0.9631 2.0729
C -1.0225 0.5055 0.7895
C -1.9626 0.3700 -0.2339
C -1.5406 -0.1308 -1.4555
C -2.5297 -0.2902 -2.5510
C -2.4431 -1.4554 -3.5049
C -2.1364 -0.0717 -3.9903
C -0.1836 -0.4864 -1.6363
C 0.7467 -0.3523 -0.6257
C 0.3272 0.1512 0.6119
H 4.5176 -0.9545 2.6375
H 4.8816 0.7465 2.3855
H 4.8569 0.0959 4.0392
H 0.1493 1.2229 3.7529
H -2.0229 1.2717 2.4888
H -2.9985 0.6458 -0.0824
H -3.5307 0.0236 -2.2883
H -3.3677 -1.9140 -3.8204
H -1.6178 -2.1377 -3.3658
H -2.8524 0.4120 -4.6367
H -1.1040 0.1808 -4.1814
H 0.1372 -0.8784 -2.5923
H 1.7788 -0.6314 -0.7838

## CS/C=C\[C@H](O)C(C)C, C7H14OS

Frequencies (harmonic, cm-1): 43, 47, 61, 137, 156, 183, 215, 236, 256, 295, 306, 348, 364, 445, 488, 524, 608, 734, 739, 769, 865, 934, 942, 960, 975, 977, 999, 1058, 1076, 1127, 1156, 1200, 1225, 1276, 1321, 1346, 1353, 1360, 1394, 1404, 1416, 1426, 1478, 1492, 1495, 1497, 1509, 1521, 1653, 2988, 3027, 3030, 3034, 3049, 3099, 3105, 3121, 3140, 3142, 3146, 3152, 3166, 3838
Zero-point energy: 125.0 kcal/mol
Entropy at 298.15 K (vibrations below 60 cm^-1 counted as 60): 449.3 J/(mol K)
Rotational constants (GHz): 2.450, 0.698, 0.621

23
CS/C=C\[C@H](O)C(C)C C7H14OS
C 0.2958 3.9798 0.3381
S 0.6356 2.2623 -0.0898
C -0.4215 1.4738 1.0614
C -0.9349 0.2484 0.9042
C -0.7909 -0.6101 -0.3118
O -2.0733 -1.1157 -0.6874
C 0.1210 -1.8142 -0.0904
C 1.5240 -1.3586 0.2911
C 0.1622 -2.6888 -1.3370
H -0.7375 4.2374 0.1226
H 0.5177 4.1614 1.3874
H 0.9535 4.5925 -0.2733
H -0.5946 2.0270 1.9773
H -1.5193 -0.1762 1.7133
H -0.3729 -0.0109 -1.1313
H -2.6619 -0.3648 -0.7877
H -0.3068 -2.3926 0.7343
H 1.5272 -0.7703 1.2074
H 1.9553 -0.7446 -0.5023
H 2.1755 -2.2197 0.4354
H -0.8292 -3.0404 -1.6093
H 0.5676 -2.1239 -2.1793
H 0.8076 -3.5518 -1.1730

## C=C[C@H](CF)S/C=C/F, C6H8F2S

Frequencies (harmonic, cm-1): 52, 54, 97, 124, 152, 208, 254, 276, 316, 337, 428, 456, 526, 645, 800, 825, 872, 885, 932, 943, 1017, 1021, 1058, 1072, 1137, 1178, 1210, 1234, 1272, 1329, 1331, 1364, 1419, 1461, 1521, 1672, 1688, 3058, 3069, 3129, 3158, 3169, 3191, 3223, 3250
Zero-point energy: 80.6 kcal/mol
Entropy at 298.15 K (vibrations below 60 cm^-1 counted as 60): 423.9 J/(mol K)
Rotational constants (GHz): 1.893, 0.733, 0.713

17
C=C[C@H](CF)S/C=C/F C6H8F2S
C 1.4203 -1.6515 0.3541
C 1.5650 -0.3432 0.5590
C 0.4896 0.5854 1.0278
C -0.7984 -0.0714 1.4728
F -0.5617 -0.9049 2.5567
S 0.1070 1.8240 -0.2627
C -0.3359 0.7815 -1.5995
C -1.5204 0.9284 -2.1820
F -1.8366 0.2431 -3.2875
H 2.2478 -2.2444 -0.0066
H 0.4946 -2.1688 0.5597
H 2.5178 0.1295 0.3530
H 0.8711 1.2024 1.8444
H -1.2303 -0.6722 0.6729
H -1.5158 0.6859 1.7821
H 0.3905 0.0815 -1.9894
H -2.3046 1.5947 -1.8550